## Calculated proton affinities (gas phase, 298.15 K)

### CC(=O)OCNC(=O)NCOC(C)=O (±2 kJ/mol)

ion formed: atom | proton affinity (kJ/mol)
- CC(=O)OCNC(=[OH+])NCOC(C)=O: O | 907

### CC(C)(C)c1cccc2ccc(C#N)cc12 (±3 kJ/mol)

- CC(C)(C)c1cccc2ccc(C#[NH+])cc12: N | 836

### CC(=O)OCNS(=O)(=O)c1cccc(Br)c1 (±3 kJ/mol)

- CC(=[OH+])OCNS(=O)(=O)c1cccc(Br)c1: O | 855
- CC(=O)[OH+]CNS(=O)(=O)c1cccc(Br)c1: O | 785

### CC=CC(=O)CSC (±1.9 kJ/mol)

- CC=CC(=[OH+])CSC: O | 881
- CC=CC(=O)C[SH+]C: S | 862

### CCC(COC)OC(C)=O (±2 kJ/mol)

- CCC(COC)OC(C)=[OH+]: O | 898
- CCC(COC)[OH+]C(C)=O: O | 811

### CS(=O)(=O)c1ccc(OCc2nnc([N+](=O)[O-])nc2N)cc1 (±3 kJ/mol)

- CS(=O)(=O)c1ccc(OCc2n[nH+]c([N+](=O)[O-])nc2N)cc1: N | 894
- CS(=O)(=O)c1ccc(OCc2[nH+]nc([N+](=O)[O-])nc2N)cc1: N | 848
- CS(=O)(=O)c1ccc(OCc2nnc([N+](=O)[O-])[nH+]c2N)cc1: N | 834
- CS(=O)(=[OH+])c1ccc(OCc2nnc([N+](=O)[O-])nc2N)cc1: O | 829
- CS(=O)(=O)c1ccc(OCc2nnc([N+](=O)[O-])nc2[NH3+])cc1: N | 762

### N#Cc1cccc(C(=O)NCBr)c1 (±2 kJ/mol)

- N#Cc1cccc(C(=[OH+])NCBr)c1: O | 846
- [NH+]#Cc1cccc(C(=O)NCBr)c1: N | 802

### CC(=O)Oc1nc(S(C)(=O)=O)cs1 (±2 kJ/mol)

- CC(=O)Oc1[nH+]c(S(C)(=O)=O)cs1: N | 891
- CC(=O)Oc1nc(S(C)(=O)=[OH+])cs1: O | 829

### COCC=NC(C)=O (±1.9 kJ/mol)

- COCC=[NH+]C(C)=O: N | 923
- COCC=NC(C)=[OH+]: O | 884

### NCO (±1.5 kJ/mol)

- [NH3+]CO: N | 878

### CC(COc1ccccc1)OC(=O)CBr (±3 kJ/mol)

- CC(C[OH+]c1ccccc1)OC(=O)CBr: O | 871
- CC(COc1ccccc1)OC(=[OH+])CBr: O | 849
- CC(COc1ccccc1)[OH+]C(=O)CBr: O | 783

### CSc1cnccc1S(C)(=O)=O (±2 kJ/mol)

- CSc1c[nH+]ccc1S(C)(=O)=O: N | 910
- C[SH+]c1cnccc1S(C)(=O)=O: S | 828
- CSc1cnccc1S(C)(=O)=[OH+]: O | 824